## Computed electron affinities of radicals (gas phase, 298.15 K, ±1.9 kJ/mol)

radical: anion; electron affinity (kJ/mol)
C#CCCC[CH]C(=O)O: C#CCCC[CH-]C(=O)O; 186.6
C#CCCCCC[O]: C#CCCCCC[O-]; 197.5
[C]#CCCCC=C: [C-]#CCCCC=C; 283.4
[C]#CCCCCC=C: [C-]#CCCCCC=C; 285.4
[C]#CCCCCC#C: [C-]#CCCCCC#C; 290.3
[C]#CCCCCCO: [C-]#CCCCCCO; 291.3
[C]#CCCCCC(=O)O: [C-]#CCCCCC(=O)O; 291.9
[C]#CCCCCc1ccccc1: [C-]#CCCCCc1ccccc1; 297.5
C#CCCCCC([O])=O: C#CCCCCC(=O)[O-]; 337.0